# Calculated bond lengths and angles (isolated molecules, atoms numbered as in the SMILES, hydrogens last)

## c1ncc2c3c(ccc2n1)CCO3

| bond | length (Å) |
| --- | --- |
| C1:N2 | 1.362 |
| N2:C3 | 1.313 |
| C3:C4 | 1.411 |
| C4:C5 | 1.407 |
| C5:C6 | 1.370 |
| C6:C7 | 1.405 |
| C7:C8 | 1.377 |
| C8:C9 | 1.414 |
| C9:N10 | 1.364 |
| C6-C11 | 1.506 |
| C11-C12 | 1.536 |
| C12-O13 | 1.450 |
| N10:C1 | 1.309 |
| C9:C4 | 1.415 |
| O13-C5 | 1.357 |
| C1-H14 | 1.082 |
| C3-H15 | 1.083 |
| C7-H16 | 1.082 |
| C8-H17 | 1.079 |
| C11-H18 | 1.088 |
| C11-H19 | 1.091 |
| C12-H20 | 1.090 |
| C12-H21 | 1.085 |

| angle | value (degrees) |
| --- | --- |
| N2-C1-N10 | 128.0 |
| C1-N2-C3 | 115.8 |
| N2-C3-C4 | 122.3 |
| C3-C4-C5 | 125.4 |
| C3-C4-C9 | 117.2 |
| C5-C4-C9 | 117.4 |
| C4-C5-C6 | 122.0 |
| C4-C5-O13 | 123.6 |
| C6-C5-O13 | 114.4 |
| C5-C6-C7 | 120.1 |
| C5-C6-C11 | 107.7 |
| C7-C6-C11 | 132.2 |
| C6-C7-C8 | 120.0 |
| C7-C8-C9 | 120.0 |

## c1ncc2c[nH]cc2n1

| bond | length (Å) |
| --- | --- |
| C1:N2 | 1.377 |
| N2:C3 | 1.309 |
| C3:C4 | 1.412 |
| C4:C5 | 1.388 |
| C5:N6 | 1.360 |
| N6:C7 | 1.368 |
| C7:C8 | 1.384 |
| C8:N9 | 1.364 |
| N9:C1 | 1.306 |
| C8:C4 | 1.432 |
| C1-H10 | 1.081 |
| C3-H11 | 1.084 |
| C5-H12 | 1.074 |
| N6-H13 | 1.004 |
| C7-H14 | 1.074 |

| angle | value (degrees) |
| --- | --- |
| N2-C1-N9 | 128.6 |
| C1-N2-C3 | 117.3 |
| N2-C3-C4 | 121.0 |
| C3-C4-C5 | 136.0 |
| C3-C4-C8 | 116.5 |
| C5-C4-C8 | 107.5 |
| C4-C5-N6 | 106.2 |
| C5-N6-C7 | 112.5 |
| N6-C7-C8 | 106.1 |
| C7-C8-N9 | 129.9 |
| C7-C8-C4 | 107.6 |
| N9-C8-C4 | 122.5 |
| C8-N9-C1 | 114.2 |

## c1ncc2c[nH]nc2n1

| bond | length (Å) |
| --- | --- |
| C1:N2 | 1.373 |
| N2:C3 | 1.310 |
| C3:C4 | 1.409 |
| C4:C5 | 1.391 |
| C5:N6 | 1.343 |
| N6:N7 | 1.344 |
| N7:C8 | 1.339 |
| C8:N9 | 1.355 |
| N9:C1 | 1.309 |
| C8:C4 | 1.422 |
| C1-H10 | 1.081 |
| C3-H11 | 1.084 |
| C5-H12 | 1.075 |
| N6-H13 | 1.005 |

| angle | value (degrees) |
| --- | --- |
| N2-C1-N9 | 128.8 |
| C1-N2-C3 | 117.4 |
| N2-C3-C4 | 120.3 |
| C3-C4-C5 | 138.4 |
| C3-C4-C8 | 116.9 |
| C5-C4-C8 | 104.7 |
| C4-C5-N6 | 104.7 |
| C5-N6-N7 | 116.0 |
| N6-N7-C8 | 102.6 |
| N7-C8-N9 | 125.0 |
| N7-C8-C4 | 112.0 |
| N9-C8-C4 | 123.0 |
| C8-N9-C1 | 113.5 |